# Tautomers (calculated, isolated molecules, 298.15 K, ±0.7 kcal/mol)

tautomer A                                   tautomer B                                   ΔH (A to B) (kcal/mol)  ΔG (A to B) (kcal/mol)
C=C(O)c1ccc2cccc(OC(C)=O)c2c1                CC(=O)Oc1cccc2ccc(C(C)=O)cc12                -12.2                   -12.6
C=C(O)Oc1cccc2ccc(C(C)=O)cc12                CC(=O)Oc1cccc2ccc(C(C)=O)cc12                -23.9                   -24.4
C=C(O)Oc1cccc2ccc(C(=C)O)cc12                CC(=O)Oc1cccc2ccc(C(C)=O)cc12                -36.6                   -37.5
O=C(Oc1cc(CCO)n[nH]1)C1CCCC(Oc2nc[nH]n2)OC1  O=C(Oc1cc(CCO)[nH]n1)C1CCCC(Oc2nc[nH]n2)OC1  -3.9                    -3.8
OCCc1cc(OC(O)=C2CCCC(Oc3nnc[nH]3)OC2)[nH]n1  O=C(Oc1cc(CCO)[nH]n1)C1CCCC(Oc2nc[nH]n2)OC1  -28.6                   -28.3
OCCc1cc(OC(O)=C2CCCC(Oc3ncn[nH]3)OC2)n[nH]1  O=C(Oc1cc(CCO)[nH]n1)C1CCCC(Oc2nc[nH]n2)OC1  -18.1                   -18.2
OCCc1cc(OC(O)=C2CCCC(Oc3nc[nH]n3)OC2)n[nH]1  O=C(Oc1cc(CCO)[nH]n1)C1CCCC(Oc2nc[nH]n2)OC1  -22.5                   -22.6
CC(O)=NCCCCCN=C(C)O                          CC(=O)NCCCCCNC(C)=O                          -30.0                   -28.3
C=C(O)NCCCCCNC(C)=O                          CC(=O)NCCCCCNC(C)=O                          -28.6                   -28.1
C=C(O)NCCCCCN=C(C)O                          CC(=O)NCCCCCNC(C)=O                          -40.0                   -41.2
CC(=O)NCCCCCN=C(C)O                          CC(=O)NCCCCCNC(C)=O                          -10.9                   -11.8